**Conformers, computed (isolated molecules, atoms numbered as in the SMILES, hydrogens last, from a machine-learned potential, ±0.1 kcal/mol)**

**CC(=O)CC(=O)[Si](C)(C)C**

conformer: shape | relative energy (kcal/mol)
1: C1-C2-C4-C5 91°; C2-C4-C5-O6 -98°; C4-C5-Si7-C8 144° | 0.00
2: C1-C2-C4-C5 -80°; C2-C4-C5-O6 80°; C4-C5-Si7-C8 58° | 0.60
3: C1-C2-C4-C5 -172°; C2-C4-C5-O6 117°; C4-C5-Si7-C8 -128° | 0.69

**CC(=O)CC(=O)c1ccc(C(F)(F)F)cc1**

1: C1-C2-C4-C5 77°; C2-C4-C5-O6 -93°; C4-C5-C7-C8 170°; C9-C10-C11-F12 162° | 0.00
2: C1-C2-C4-C5 77°; C2-C4-C5-O6 -93°; C4-C5-C7-C8 169°; C9-C10-C11-F12 -50° | 0.01
3: C1-C2-C4-C5 78°; C2-C4-C5-O6 -94°; C4-C5-C7-C8 -9°; C9-C10-C11-F12 37° | 0.05
4: C1-C2-C4-C5 -76°; C2-C4-C5-O6 94°; C4-C5-C7-C8 -170°; C9-C10-C11-F12 130° | 0.07
5: C1-C2-C4-C5 74°; C2-C4-C5-O6 -2°; C4-C5-C7-C8 -1°; C9-C10-C11-F12 -163° | 1.43

**CC(=O)CCC(=O)c1ccccc1**

1: C1-C2-C4-C5 149°; C2-C4-C5-C6 -66°; C4-C5-C6-O7 -2°; C5-C6-C8-C9 -1° | 0.00
2: C1-C2-C4-C5 -179°; C2-C4-C5-C6 -180°; C4-C5-C6-O7 0°; C5-C6-C8-C9 180° | 0.93
3: C1-C2-C4-C5 172°; C2-C4-C5-C6 -68°; C4-C5-C6-O7 -35°; C5-C6-C8-C9 -31° | 1.24

**CC(=O)CF**

conformer: shape; relative energy (kcal/mol)
1: C1-C2-C4-F5 0°; 0.00
2: C1-C2-C4-F5 180°; 2.11